**Computed bond dissociation enthalpies of C#CCC1CC1B(O)O (isolated molecules, 298.15 K, ±2 kJ/mol)**

| bond | radicals formed | bond dissociation enthalpy (kJ/mol) |
| --- | --- | --- |
| B-O | C#CCC1CC1[B]O + hydroxyl radical ([OH]) | 627 |
| C-H | [C]#CCC1CC1B(O)O + hydrogen atom ([H]) | 558 |
| C-C | [C]#C + [CH2]C1CC1B(O)O | 510 |
| O-H | C#CCC1CC1B([O])O + hydrogen atom ([H]) | 485 |
| C-B | C#CCC1[CH]C1 + O[B]O | 480 |
| C-H | C#CCC1[CH]C1B(O)O + hydrogen atom ([H]) | 454 |
| C-H | C#CC[C]1CC1B(O)O + hydrogen atom ([H]) | 448 |
| C-H | C#CCC1C[C]1B(O)O + hydrogen atom ([H]) | 425 |
| C-C | C#C[CH2] + OB(O)C1[CH]C1 | 366 |
| C-H | C#C[CH]C1CC1B(O)O + hydrogen atom ([H]) | 360 |